Reaction enthalpies from bond strengths, calculated (gas phase, 298.15 K, bond dissociation enthalpies in kcal/mol, ±0.6 kcal/mol):

Nc1cccc([N+](=O)[O-])c1Cl + hydrogen bromide (Br) → Nc1cccc([N+](=O)[O-])c1Br + hydrogen chloride (Cl)
Broken: C-Cl in Nc1cccc([N+](=O)[O-])c1Cl 94.1, Br-H in hydrogen bromide (Br) 87.2
Formed: C-Br in Nc1cccc([N+](=O)[O-])c1Br 79.4, Cl-H in hydrogen chloride (Cl) 103.0
ΔH = 181.3 - 182.4 = -1.1 kcal/mol

O=C(O)c1c(Cl)cccc1[N+](=O)[O-] + hydrogen fluoride (F) → O=C(O)F + O=[N+]([O-])c1cccc(Cl)c1
Broken: C-C in O=C(O)c1c(Cl)cccc1[N+](=O)[O-] 101.6, F-H in hydrogen fluoride (F) 136.3
Formed: C-F in O=C(O)F 121.6, C-H in O=[N+]([O-])c1cccc(Cl)c1 117.4
ΔH = 237.9 - 239.0 = -1.1 kcal/mol

O=Cc1c(Cl)cccc1C1CC1 + hydrogen chloride (Cl) → chlorocyclopropane (ClC1CC1) + O=Cc1ccccc1Cl
Broken: C-C in O=Cc1c(Cl)cccc1C1CC1 111.9, Cl-H in hydrogen chloride (Cl) 103.0
Formed: C-Cl in chlorocyclopropane (ClC1CC1) 91.7, C-H in O=Cc1ccccc1Cl 115.0
ΔH = 214.9 - 206.7 = 8.2 kcal/mol